One bond to hydrogen stretched or pressed: computed positions (Å) and forces (eV/Å, ±0.009); atoms in the order of the SMILES, hydrogens last

molecule	bond	relaxed length (Å)	length (Å)	force on H, away from its neighbour (eV/Å)	energy above the relaxed shape (eV)
CO/C=C/OCCC(C)=O	C9–H22	1.090	1.309	-3.965	0.531
CS(=O)(=O)/C=C\OCC(=O)O	C1–H14	1.086	0.998	3.863	0.156

# CO/C=C/OCCC(C)=O

Positions:
C1 -0.692 -2.772 3.475
O2 0.359 -1.875 3.194
C3 0.244 -1.176 2.028
C4 -0.762 -1.281 1.151
O5 -0.880 -0.582 -0.017
C6 0.170 0.322 -0.305
C7 -0.161 0.971 -1.626
C8 0.889 1.964 -2.063
C9 0.643 2.669 -3.370
O10 1.879 2.176 -1.395
H11 -0.453 -3.236 4.425
H12 -1.645 -2.246 3.553
H13 -0.768 -3.540 2.700
H14 1.080 -0.510 1.893
H15 -1.598 -1.947 1.285
H16 0.254 1.073 0.486
H17 1.123 -0.209 -0.362
H18 -1.126 1.480 -1.566
H19 -0.270 0.210 -2.403
H20 0.567 1.939 -4.177
H21 1.453 3.362 -3.574
H22 -0.494 3.315 -3.323

Forces:
C1 0.003 -0.032 -0.035
O2 0.021 0.028 -0.007
C3 -0.036 -0.028 0.009
C4 -0.004 0.006 -0.009
O5 0.007 0.007 0.002
C6 -0.003 -0.020 0.009
C7 -0.017 0.001 -0.011
C8 -0.234 0.078 0.039
C9 -2.907 1.673 0.158
O10 0.023 0.026 -0.050
H11 0.007 -0.008 0.017
H12 -0.020 0.011 0.001
H13 -0.001 0.013 0.017
H14 0.017 0.008 -0.001
H15 0.010 0.004 0.009
H16 -0.006 -0.003 -0.007
H17 0.014 -0.005 0.002
H18 0.028 -0.006 -0.004
H19 -0.004 -0.001 0.002
H20 -0.191 0.096 0.002
H21 -0.147 0.116 0.009
H22 3.440 -1.965 -0.152

# CS(=O)(=O)/C=C\OCC(=O)O

Positions:
C1 -2.016 1.681 -0.419
S2 -1.950 0.166 0.477
O3 -3.115 0.065 1.299
O4 -1.657 -0.878 -0.472
C5 -0.574 0.332 1.546
C6 0.679 0.314 1.085
O7 0.941 0.339 -0.236
C8 2.132 -0.324 -0.641
C9 1.941 -1.811 -0.912
O10 2.907 -2.495 -1.109
O11 0.705 -2.289 -0.937
H12 -1.079 1.805 -0.957
H13 -2.848 1.582 -1.112
H14 -2.177 2.428 0.223
H15 -0.796 0.391 2.599
H16 1.538 0.312 1.748
H17 2.917 -0.214 0.106
H18 2.456 0.147 -1.565
H19 0.012 -1.617 -0.782

Forces:
C1 0.612 -2.749 -2.372
S2 -0.015 -0.074 -0.050
O3 0.023 0.022 -0.015
O4 0.005 -0.004 0.012
C5 0.030 0.022 -0.019
C6 -0.024 -0.006 0.010
O7 -0.003 -0.001 0.005
C8 -0.007 0.014 0.001
C9 -0.034 -0.008 0.007
O10 0.041 -0.023 -0.008
O11 -0.011 0.031 0.005
H12 -0.017 -0.049 -0.028
H13 0.015 -0.049 -0.037
H14 -0.625 2.892 2.483
H15 -0.002 -0.005 0.014
H16 0.001 0.002 -0.001
H17 0.007 0.000 0.003
H18 0.000 0.001 -0.006
H19 0.004 -0.016 -0.004